Calculated bond strengths (gas phase, 298.15 K, machine-learned potential, ±0.5 kcal/mol):

C=C(OC)c1ncn[nH]1

bond,radicals formed,bond dissociation enthalpy (kcal/mol)
C-C,C=[C]OC + [c]1ncn[nH]1,124.7
C-H,C=C(OC)c1n[c]n[nH]1 + [H],118.7
C-H,[CH]=C(OC)c1ncn[nH]1 + [H],114.4
N-H,C=C(OC)C1=NC=N[N]1 + [H],104.6
C-O,C=[C]c1ncn[nH]1 + C[O],100.1
C-H,[CH2]OC(=C)c1ncn[nH]1 + [H],99.1
C-O,C=C([O])c1ncn[nH]1 + [CH3],62.7

C=C(S)c1cc(S)co1

bond,radicals formed,bond dissociation enthalpy (kcal/mol)
C-C,C=[C]S + Sc1c[c]oc1,120.9
C-H,C=C(S)c1cc(S)[c]o1 + [H],120.6
C-H,C=C(S)c1[c]c(S)co1 + [H],120.5
C-H,[CH]=C(S)c1cc(S)co1 + [H],112.5
C-S,C=C(S)c1c[c]co1 + [SH],93.9
S-H,C=C([S])c1cc(S)co1 + [H],80.7
C-S,C=[C]c1cc(S)co1 + [SH],79.8
S-H,C=C(S)c1cc([S])co1 + [H],77.9